## Conformers of COC[C@](O)(CF)OC, calculated (isolated molecules, atoms numbered as in the SMILES, hydrogens last, from a machine-learned potential, ±0.4 kJ/mol)

| conformer | shape | ΔE (kJ/mol) |
| --- | --- | --- |
| 1 | C1-O2-C3-C4 -179°; O2-C3-C4-O5 48°; C3-C4-O5-H15 -27°; C3-C4-C6-F7 -65°; C3-C4-O8-C9 177°; hydrogen bond O5-H···O2 2.08 Å | 0.0 |
| 2 | C1-O2-C3-C4 171°; O2-C3-C4-O5 -38°; C3-C4-O5-H15 24°; C3-C4-C6-F7 56°; C3-C4-O8-C9 -66°; hydrogen bond O5-H···O2 1.99 Å | 1.7 |
| 3 | C1-O2-C3-C4 175°; O2-C3-C4-O5 -44°; C3-C4-O5-H15 35°; C3-C4-C6-F7 56°; C3-C4-O8-C9 -170°; hydrogen bond O5-H···O2 2.04 Å | 3.5 |
| 4 | C1-O2-C3-C4 -179°; O2-C3-C4-O5 47°; C3-C4-O5-H15 -29°; C3-C4-C6-F7 -57°; C3-C4-O8-C9 -73°; hydrogen bond O5-H···O2 2.07 Å | 4.7 |
| 5 | C1-O2-C3-C4 175°; O2-C3-C4-O5 167°; C3-C4-O5-H15 -152°; C3-C4-C6-F7 158°; C3-C4-O8-C9 178° | 8.7 |